## Conformers (computed, isolated molecules, atoms numbered as in the SMILES, hydrogens last, ±0.1 kcal/mol)

### CS(=O)(=O)c1ccc2cccc(/C(=N\O)NN)c2c1

| conformer | shape | relative energy (kcal/mol) |
| --- | --- | --- |
| 1 | C1-S2-C5-C6 -90°; C11-C12-C13-N14 118°; C13-N14-O15-H28 -175°; C12-C13-N16-N17 -171°; C13-N16-N17-H30 31° | 0.00 |
| 2 | C1-S2-C5-C6 83°; C11-C12-C13-N14 120°; C13-N14-O15-H28 176°; C12-C13-N16-N17 -171°; C13-N16-N17-H30 -83° | 0.30 |
| 3 | C1-S2-C5-C6 86°; C11-C12-C13-N14 113°; C13-N14-O15-H28 174°; C12-C13-N16-N17 167°; C13-N16-N17-H30 85° | 0.87 |

### CS(=O)(=O)c1ccc2ncncc2c1C(=O)O

| conformer | shape | relative energy (kcal/mol) |
| --- | --- | --- |
| 1 | C1-S2-C5-C6 -100°; C13-C14-C15-O16 107°; C14-C15-O17-H25 -178° | 0.00 |
| 2 | C1-S2-C5-C6 94°; C13-C14-C15-O16 60°; C14-C15-O17-H25 -178° | 0.96 |
| 3 | C1-S2-C5-C6 121°; C13-C14-C15-O16 -49°; C14-C15-O17-H25 15°; hydrogen bond O17-H···O4 1.78 Å | 1.84 |

### CS(=O)(=O)c1ccc2nnn(C(=O)c3ccno3)c2c1

| conformer | shape | relative energy (kcal/mol) |
| --- | --- | --- |
| 1 | C1-S2-C5-C6 -91°; N10-N11-C12-O13 176°; N11-C12-C14-C15 -3° | 0.00 |
| 2 | C1-S2-C5-C6 93°; N10-N11-C12-O13 -176°; N11-C12-C14-C15 7° | 0.04 |
| 3 | C1-S2-C5-C6 87°; N10-N11-C12-O13 179°; N11-C12-C14-C15 175° | 2.19 |

### CS(=O)(=O)c1cccc(/C=C/c2cncc(CCO)c2)c1

| conformer | shape | relative energy (kcal/mol) |
| --- | --- | --- |
| 1 | C1-S2-C5-C6 90°; C8-C9-C10-C11 -13°; C10-C11-C12-C13 172°; C15-C16-C17-C18 -96°; C16-C17-C18-O19 63° | 0.00 |
| 2 | C1-S2-C5-C6 -86°; C8-C9-C10-C11 -172°; C10-C11-C12-C13 -4°; C15-C16-C17-C18 94°; C16-C17-C18-O19 -63° | 0.18 |
| 3 | C1-S2-C5-C6 87°; C8-C9-C10-C11 177°; C10-C11-C12-C13 10°; C15-C16-C17-C18 85°; C16-C17-C18-O19 62° | 0.23 |
| 4 | C1-S2-C5-C6 90°; C8-C9-C10-C11 -8°; C10-C11-C12-C13 2°; C15-C16-C17-C18 -87°; C16-C17-C18-O19 -62° | 0.42 |
| 5 | C1-S2-C5-C6 89°; C8-C9-C10-C11 1°; C10-C11-C12-C13 -179°; C15-C16-C17-C18 89°; C16-C17-C18-O19 177° | 0.95 |

### CS(=O)(=O)c1cccc(/C=C\c2cncc(CCO)c2)c1

| conformer | shape | relative energy (kcal/mol) |
| --- | --- | --- |
| 1 | C1-S2-C5-C6 101°; C8-C9-C10-C11 149°; C10-C11-C12-C13 -66°; C15-C16-C17-C18 76°; C16-C17-C18-O19 59°; hydrogen bond O19-H···O3 1.87 Å | 0.00 |
| 2 | C1-S2-C5-C6 70°; C8-C9-C10-C11 138°; C10-C11-C12-C13 147°; C15-C16-C17-C18 161°; C16-C17-C18-O19 68°; hydrogen bond O19-H···O3 2.06 Å | 1.24 |
| 3 | C1-S2-C5-C6 -73°; C8-C9-C10-C11 -174°; C10-C11-C12-C13 125°; C15-C16-C17-C18 -178°; C16-C17-C18-O19 61°; hydrogen bond O19-H···O3 1.96 Å | 2.45 |
| 4 | C1-S2-C5-C6 90°; C8-C9-C10-C11 50°; C10-C11-C12-C13 -141°; C15-C16-C17-C18 110°; C16-C17-C18-O19 -61° | 3.40 |

### CS(=O)(=O)c1cccc(/C=C/c2conn2)c1

| conformer | shape | relative energy (kcal/mol) |
| --- | --- | --- |
| 1 | C1-S2-C5-C6 83°; C8-C9-C10-C11 166°; C10-C11-C12-C13 178° | 0.00 |
| 2 | C1-S2-C5-C6 92°; C8-C9-C10-C11 11°; C10-C11-C12-C13 -178° | 0.61 |
| 3 | C1-S2-C5-C6 -89°; C8-C9-C10-C11 7°; C10-C11-C12-C13 180° | 0.61 |
| 4 | C1-S2-C5-C6 -90°; C8-C9-C10-C11 -171°; C10-C11-C12-C13 1° | 1.76 |